Computed reaction thermochemistry (gas phase, 298.15 K, ±2 kJ/mol)

reaction	reaction enthalpy (kJ/mol)	Gibbs energy of reaction (kJ/mol)
C#CCC1C=CC1 + methane (C) ⇌ acetylene (C#C) + CCC1C=CC1	30	31
C#CCC1C=CC1 + hydrogen ([H][H]) ⇌ propargylcyclobutane (C#CCC1CCC1)	-137	-100
C1=C(C2CCC2)CC1 + hydrogen bromide (Br) ⇌ BrC1(C2CCC2)CCC1	-90	-41
C1=C(C2CCC2)CC1 + chlorine (ClCl) ⇌ ClC1C=C(C2CCC2)C1 + hydrogen chloride (Cl)	-132	-129
C1=C(C2CO2)CC1 + chlorine (ClCl) ⇌ ClC1OC1C1=CCC1 + hydrogen chloride (Cl)	-130	-129
C1=C(C2CO2)CC1 + hydrogen chloride (Cl) ⇌ ClC1(C2CO2)CCC1	-86	-38
C1=C(c2ccco2)CC1 + hydrogen bromide (Br) ⇌ BrC1CCC1c1ccco1	-77	-31
C1=C(c2ccco2)CC1 + bromine (BrBr) ⇌ BrC1CCC1(Br)c1ccco1	-115	-66